Reaction thermochemistry, calculated (gas phase, 298.15 K, ±0.03 eV)

reaction	type	reaction enthalpy (eV)
N#CCNC(=O)OCCc1ccccc1 + water, O -> N#CCN + O=C(O)OCCc1ccccc1	hydrolysis of the C(=O)-N bond	0.288
N#CCNC(=O)OCCc1ccccc1 + chlorine, ClCl -> N#CC(Cl)NC(=O)OCCc1ccccc1 + hydrogen chloride, Cl	chlorination of a saturated carbon	-1.070
CC(C)CC(=O)C=CCC(N)=O + hydrogen bromide, Br -> CC(C)CC(=O)CC(Br)CC(N)=O	addition of hydrogen bromide to the C=C bond	-0.693
CC(C)CC(=O)C=CCC(N)=O + water, O -> CC(C)CC(=O)CC(O)CC(N)=O	addition of water to the C=C bond	-0.507
C#CCCNC(=O)C(N)OC(F)(F)F + hydrogen, [H][H] -> C=CCCNC(=O)C(N)OC(F)(F)F	hydrogenation of the C#C bond to C=C	-1.711
C#CCCNC(=O)C(N)OC(F)(F)F + methane, C -> propyne, C#CC + CCNC(=O)C(N)OC(F)(F)F	exchange of groups with methane	0.127
NCc1ncccc1Cc1ccccc1 + nitric acid, O[N+](=O)[O-] -> NCc1nc([N+](=O)[O-])ccc1Cc1ccccc1 + water, O	nitration of the aromatic ring with nitric acid	-1.268
NCc1ncccc1Cc1ccccc1 + methane, C -> toluene, Cc1ccccc1 + Cc1cccnc1CN	exchange of groups with methane	0.137
C#CCCC(=S)c1ccc(C#N)cc1 + hydrogen, [H][H] -> C=CCCC(=S)c1ccc(C#N)cc1	hydrogenation of the C#C bond to C=C	-1.766
C#CCCC(=S)c1ccc(C#N)cc1 + methane, C -> propyne, C#CC + CCC(=S)c1ccc(C#N)cc1	exchange of groups with methane	0.074
C=CCNC(S)C(=O)O + chlorine, ClCl -> C=CC(Cl)NC(S)C(=O)O + hydrogen chloride, Cl	chlorination of a saturated carbon	-1.384
C=CCNC(S)C(=O)O + chlorine, ClCl -> C=CCNC(S)(Cl)C(=O)O + hydrogen chloride, Cl	chlorination of a saturated carbon	-1.134
CCC1(F)SC1(Cl)OC(F)F + chlorine, ClCl -> CCC1(F)SC1(Cl)OC(F)(F)Cl + hydrogen chloride, Cl	chlorination of a saturated carbon	-1.047
CCC1(F)SC1(Cl)OC(F)F + chlorine, ClCl -> FC(F)OC1(Cl)SC1(F)CCCl + hydrogen chloride, Cl	chlorination of a saturated carbon	-1.153
O=C(O)CC(=O)C1CO1 + methylamine, CN -> CN=C(CC(=O)O)C1CO1 + water, O	imine formation with methylamine	-0.139
O=C(O)CC(=O)C1CO1 + water, O -> O=C(O)CC(=O)C(O)CO	opening of the epoxide with water	-1.122
C1Cc2nn[nH]c2CS1 + chlorine, ClCl -> ClC1SCCc2nn[nH]c21 + hydrogen chloride, Cl	chlorination of a saturated carbon	-1.229
C1Cc2nn[nH]c2CS1 + chlorine, ClCl -> ClC1CSCc2[nH]nnc21 + hydrogen chloride, Cl	chlorination of a saturated carbon	-1.204
CC(=O)OC(=O)CC(=O)C(C)=O + methanol, CO -> COC(C)(O)C(=O)CC(=O)OC(C)=O	addition of methanol to the carbonyl group	-0.517
CC(=O)OC(=O)CC(=O)C(C)=O + water, O -> CC(=O)OC(=O)CC(O)(O)C(C)=O	hydration of the carbonyl group	-0.433
COC(=O)CC(=O)C=CCC(C)C + hydrogen cyanide, C#N -> COC(=O)CC(O)(C#N)C=CCC(C)C	addition of hydrogen cyanide to the carbonyl group	-0.424
COC(=O)CC(=O)C=CCC(C)C + chlorine, ClCl -> CC(C)CC=CC(=O)CC(=O)OCCl + hydrogen chloride, Cl	chlorination of a saturated carbon	-1.213